**Calculated bonds broken and formed (gas phase, 298.15 K, bond dissociation enthalpies in kJ/mol, ±2 kJ/mol)**

CC(=O)CC(O)c1ccc(F)cc1 + O -> OO + CC(=O)CCc1ccc(F)cc1: ΔH 277 kJ/mol
  broken: O-C in CC(=O)CC(O)c1ccc(F)cc1 362, O-H in O 496
  formed: O-O in OO 210, C-H in CC(=O)CCc1ccc(F)cc1 371

OCC1CN=NN1 + OO -> O + OC(O)C1CN=NN1: ΔH -309 kJ/mol
  broken: H-C in OCC1CN=NN1 395, O-O in OO 210
  formed: H-O in O 496, C-O in OC(O)C1CN=NN1 418